## Interaction energies, computed (gas phase, molecules kept rigid in the shapes that they have in contact, zero with the same shapes far apart, ±0.1 kcal/mol)

### NCCCCl and OC=O, N···H

| distance (Å) | energy (kcal/mol) |
| --- | --- |
| 1.34 | -4.4 |
| 1.54 | -12.9 |
| 1.74 | -14.7 |
| 1.94 | -13.8 |
| 2.14 | -11.9 |
| 2.44 | -8.8 |
| 2.74 | -6.4 |
| 3.24 | -3.6 |
| 3.74 | -2.1 |
| 4.74 | -0.8 |
| 5.74 | -0.3 |
| 7.74 | -0.1 |

### C#C (acetylene) and NC(N)=O (urea), C···O

| distance (Å) | energy (kcal/mol) |
| --- | --- |
| 2.73 | -2.2 |
| 2.93 | -4.6 |
| 3.13 | -5.1 |
| 3.33 | -4.8 |
| 3.53 | -4.2 |
| 3.83 | -3.2 |
| 4.13 | -2.4 |
| 4.63 | -1.4 |
| 5.13 | -0.9 |
| 6.13 | -0.4 |
| 7.13 | -0.2 |
| 9.13 | -0.1 |

### FCCCCl and Oc1ccccc1 (phenol), F···H

| distance (Å) | energy (kcal/mol) |
| --- | --- |
| 1.54 | -2.7 |
| 1.74 | -6.2 |
| 1.94 | -6.9 |
| 2.14 | -6.5 |
| 2.34 | -5.7 |
| 2.64 | -4.4 |
| 2.94 | -3.3 |
| 3.44 | -2.0 |
| 3.94 | -1.2 |
| 4.94 | -0.5 |
| 5.94 | -0.2 |
| 7.94 | -0.1 |

### [OH-] (hydroxide) and N#N (nitrogen), O···N

| distance (Å) | energy (kcal/mol) |
| --- | --- |
| 2.43 | -2.1 |
| 2.63 | -4.2 |
| 2.83 | -4.6 |
| 3.03 | -4.4 |
| 3.23 | -3.8 |
| 3.53 | -3.0 |
| 3.83 | -2.3 |
| 4.33 | -1.5 |
| 4.83 | -1.0 |
| 5.83 | -0.5 |
| 6.83 | -0.3 |
| 8.83 | -0.1 |

### CCCN=C=N and Cc1ccccc1 (toluene), C···C

| distance (Å) | energy (kcal/mol) |
| --- | --- |
| 2.89 | -3.1 |
| 3.09 | -5.4 |
| 3.29 | -6.0 |
| 3.49 | -5.7 |
| 3.69 | -5.0 |
| 3.99 | -3.9 |
| 4.29 | -2.9 |
| 4.79 | -1.8 |
| 5.29 | -1.1 |
| 6.29 | -0.5 |
| 7.29 | -0.2 |
| 9.29 | -0.1 |

### C/N=C/P(C)C and F (hydrogen fluoride), N···H

| distance (Å) | energy (kcal/mol) |
| --- | --- |
| 1.26 | -3.0 |
| 1.46 | -12.4 |
| 1.66 | -14.4 |
| 1.86 | -13.4 |
| 2.06 | -11.5 |
| 2.36 | -8.5 |
| 2.66 | -6.1 |
| 3.16 | -3.4 |
| 3.66 | -2.0 |
| 4.66 | -0.8 |
| 5.66 | -0.4 |
| 7.66 | -0.1 |